**Enthalpies of homolysis (computed, gas phase, 298.15 K, machine-learned potential, ±2 kJ/mol)**

**CC(C)(C)CCC(Cl)c1ccco1**

bond: radicals formed | enthalpy of homolysis (kJ/mol)
- C-Cl: CC(C)(C)CC[CH]c1ccco1 + [Cl] (chlorine atom) | 290.2
- C-C: [CH2]CC(C)(C)C + Cl[CH]c1ccco1 | 315.6
- C-H: CC(C)(C)CC[C](Cl)c1ccco1 + [H] (hydrogen atom) | 353.2
- C-C: C[C](C)C (tert-butyl radical) + [CH2]CC(Cl)c1ccco1 | 361.7
- C-C: [CH3] (methyl radical) + C[C](C)CCC(Cl)c1ccco1 | 364.1
- C-C: [CH2]C(C)(C)C + [CH2]C(Cl)c1ccco1 | 376.2
- C-H: CC(C)(C)C[CH]C(Cl)c1ccco1 + [H] (hydrogen atom) | 409.0
- C-H: CC(C)(C)[CH]CC(Cl)c1ccco1 + [H] (hydrogen atom) | 413.8
- C-H: [CH2]C(C)(C)CCC(Cl)c1ccco1 + [H] (hydrogen atom) | 428.3
- C-C: CC(C)(C)CC[CH]Cl + [c]1ccco1 | 456.6
- C-H: CC(C)(C)CCC(Cl)c1cc[c]o1 + [H] (hydrogen atom) | 501.6
- C-H: CC(C)(C)CCC(Cl)c1c[c]co1 + [H] (hydrogen atom) | 502.1
- C-H: CC(C)(C)CCC(Cl)c1[c]cco1 + [H] (hydrogen atom) | 502.7

**CC(C)(C)CCCCl**

- C-Cl: [CH2]CCC(C)(C)C + [Cl] (chlorine atom) | 356.5
- C-C: C[C](C)C (tert-butyl radical) + [CH2]CCCl | 360.5
- C-C: [CH3] (methyl radical) + C[C](C)CCCCl | 362.3
- C-C: [CH2]CC(C)(C)C + [CH2]Cl | 368.4
- C-C: [CH2]C(C)(C)C + [CH2]CCl | 371.7
- C-H: CC(C)(C)C[CH]CCl + [H] (hydrogen atom) | 407.7
- C-H: CC(C)(C)CC[CH]Cl + [H] (hydrogen atom) | 408.2
- C-H: CC(C)(C)[CH]CCCl + [H] (hydrogen atom) | 415.3
- C-H: [CH2]C(C)(C)CCCCl + [H] (hydrogen atom) | 426.6

**CC(C)C(Cl)CCF**

- C-Cl: CC(C)[CH]CCF + [Cl] (chlorine atom) | 360.2
- C-C: C[CH]C (isopropyl radical) + FCC[CH]Cl | 364.3
- C-C: [CH3] (methyl radical) + C[CH]C(Cl)CCF | 366.7
- C-C: CC(C)[CH]Cl + [CH2]CF | 372.8
- C-C: [CH2]C(Cl)C(C)C + [CH2]F | 386.2
- C-H: C[C](C)C(Cl)CCF + [H] (hydrogen atom) | 397.7
- C-H: CC(C)[C](Cl)CCF + [H] (hydrogen atom) | 404.2
- C-H: CC(C)C(Cl)[CH]CF + [H] (hydrogen atom) | 418.3
- C-H: CC(C)C(Cl)C[CH]F + [H] (hydrogen atom) | 418.8
- C-H: [CH2]C(C)C(Cl)CCF + [H] (hydrogen atom) | 426.2
- C-F: [CH2]CC(Cl)C(C)C + [F] (fluorine atom) | 475.6

**CC(C)C(Cl)CCc1cccs1**

- C-C: [CH2]C(Cl)C(C)C + [CH2]c1cccs1 | 318.8
- C-H: CC(C)C(Cl)C[CH]c1cccs1 + [H] (hydrogen atom) | 363.2
- C-Cl: CC(C)[CH]CCc1cccs1 + [Cl] (chlorine atom) | 363.7
- C-C: C[CH]C (isopropyl radical) + Cl[CH]CCc1cccs1 | 365.0
- C-C: [CH3] (methyl radical) + C[CH]C(Cl)CCc1cccs1 | 366.4
- C-C: CC(C)[CH]Cl + [CH2]Cc1cccs1 | 374.8
- C-H: C[C](C)C(Cl)CCc1cccs1 + [H] (hydrogen atom) | 397.4
- C-H: CC(C)[C](Cl)CCc1cccs1 + [H] (hydrogen atom) | 401.6
- C-H: CC(C)C(Cl)[CH]Cc1cccs1 + [H] (hydrogen atom) | 413.0
- C-H: [CH2]C(C)C(Cl)CCc1cccs1 + [H] (hydrogen atom) | 425.5
- C-C: [CH2]CC(Cl)C(C)C + [c]1cccs1 | 458.3
- C-H: CC(C)C(Cl)CCc1c[c]cs1 + [H] (hydrogen atom) | 482.4
- C-H: CC(C)C(Cl)CCc1[c]ccs1 + [H] (hydrogen atom) | 484.2
- C-H: CC(C)C(Cl)CCc1cc[c]s1 + [H] (hydrogen atom) | 491.8